**Computed reaction enthalpies from bond strengths (gas phase, 298.15 K, bond dissociation enthalpies in kcal/mol, from a machine-learned potential, ±0.5 kcal/mol)**

O=C(O)CCCCBr + N (ammonia) -> NCCCCBr + O=CO (formic acid)
Broken: C-C in O=C(O)CCCCBr 93.4, N-H in N (ammonia) 107.2
Formed: C-N in NCCCCBr 85.8, C-H in O=CO (formic acid) 98.4
ΔH = 200.6 - 184.2 = 16.4 kcal/mol

O=CC(Br)CCOc1ccccc1 + S (hydrogen sulfide) -> O=CC(S)Br + CCOc1ccccc1
Broken: C-C in O=CC(Br)CCOc1ccccc1 83.6, S-H in S (hydrogen sulfide) 90.9
Formed: C-S in O=CC(S)Br 63.9, C-H in CCOc1ccccc1 102.8
ΔH = 174.5 - 166.7 = 7.8 kcal/mol